Heats of reaction (calculated, gas phase, 298.15 K, ±0.02 to 0.05 eV)

reaction: type; heat of reaction (eV); Gibbs energy of reaction (eV); log10 K
Cc1ccc(N(C)C)c2c1CCCS2 + O[N+](=O)[O-] ⇌ Cc1c([N+](=O)[O-])cc(N(C)C)c2c1CCCS2 + O: nitration of the aromatic ring with nitric acid; -1.243; -1.172; 19.8
Cc1ccc(N(C)C)c2c1CCCS2 + OO ⇌ Cc1ccc(N(C)C)c2c1CCCS2=O + O: oxidation of the sulfur atom with hydrogen peroxide; -2.145; -2.082; 35.2
Cc1ccc(N(C)C)c2c1CCCS2 + ClCl ⇌ Cc1ccc(N(C)CCl)c2c1CCCS2 + Cl: chlorination of a saturated carbon; -1.499; -1.473; 24.9
Cc1ccc(N(C)C)c2c1CCCS2 + ClCl ⇌ Cc1cc(Cl)c(N(C)C)c2c1CCCS2 + Cl: chlorination of the aromatic ring; -1.209; -1.204; 20.3
NNc1c(Oc2ccccc2)ccnc1CN1CC1 + O[N+](=O)[O-] ⇌ NNc1c(CN2CC2)ncc([N+](=O)[O-])c1Oc1ccccc1 + O: nitration of the aromatic ring with nitric acid; -1.035; -0.958; 16.2
NNc1c(Oc2ccccc2)ccnc1CN1CC1 + C ⇌ CN1CC1 + Cc1nccc(Oc2ccccc2)c1NN: exchange of groups with methane; 0.233; 0.128; -2.2
NNc1c(Oc2ccccc2)ccnc1CN1CC1 + ClCl ⇌ NNc1c(Oc2ccccc2Cl)ccnc1CN1CC1 + Cl: chlorination of the aromatic ring; -1.200; -1.148; 19.4
NNc1c(Oc2ccccc2)ccnc1CN1CC1 + ClCl ⇌ NNc1c(Oc2ccccc2)ccnc1CN1CC1Cl + Cl: chlorination of a saturated carbon; -1.280; -1.253; 21.2
FC(F)(F)CNCCl + ClCl ⇌ FC(F)(F)CNC(Cl)Cl + Cl: chlorination of a saturated carbon; -1.105; -1.071; 18.1
FC(F)(F)CNCCl + ClCl ⇌ FC(F)(F)C(Cl)NCCl + Cl: chlorination of a saturated carbon; -1.099; -1.067; 18.0
FC(F)(F)CNCCl + C ⇌ CC(F)(F)F + CNCCl: exchange of groups with methane; 0.014; -0.049; 0.8
FC(F)(F)CNCCl + O ⇌ OCNCC(F)(F)F + Cl: exchange of chlorine for hydroxyl; 0.212; 0.250; -4.2
CC(C)(C)COC(=O)CCc1ccccc1 + O ⇌ CC(C)(C)CO + O=C(O)CCc1ccccc1: hydrolysis of the C(=O)-O bond; 0.256; 0.147; -2.5
CC(C)(C)COC(=O)CCc1ccccc1 + ClCl ⇌ CC(C)(CCl)COC(=O)CCc1ccccc1 + Cl: chlorination of a saturated carbon; -1.261; -1.213; 20.5
CC(C)(C)COC(=O)CCc1ccccc1 + ClCl ⇌ CC(C)(C)COC(=O)CC(Cl)c1ccccc1 + Cl: chlorination of a saturated carbon; -1.259; -1.238; 20.9
CC(C)(C)COC(=O)CCc1ccccc1 + O[N+](=O)[O-] ⇌ CC(C)(C)COC(=O)CCc1ccccc1[N+](=O)[O-] + O: nitration of the aromatic ring with nitric acid; -1.239; -1.148; 19.4
N=C(O)Cc1ccc(F)cc1 + [H][H] ⇌ NC(O)Cc1ccc(F)cc1: hydrogenation of the C=N bond; -0.570; -0.183; 3.1
N=C(O)Cc1ccc(F)cc1 + ClCl ⇌ N=C(O)Cc1ccc(F)c(Cl)c1 + Cl: chlorination of the aromatic ring; -1.145; -1.117; 18.9
N=C(O)Cc1ccc(F)cc1 + C ⇌ CC(=N)O + Cc1ccc(F)cc1: exchange of groups with methane; 0.112; -0.011; 0.2
N=C(O)Cc1ccc(F)cc1 + ClCl ⇌ N=C(O)Cc1ccc(F)cc1Cl + Cl: chlorination of the aromatic ring; -1.243; -1.207; 20.4